**Calculated conformers of C#CO/N=C/O/N=C/c1nocc1OC(F)(F)F (isolated molecules, atoms numbered as in the SMILES, hydrogens last, ±0.004 eV)**

conformer: shape, relative energy (eV)
1: C2-O3-N4-C5 178°; N4-C5-O6-N7 178°; C5-O6-N7-C8 -179°; N7-C8-C9-N10 -177°; C12-C13-O14-C15 -86°, 0.000
2: C2-O3-N4-C5 -178°; N4-C5-O6-N7 -179°; C5-O6-N7-C8 179°; N7-C8-C9-N10 178°; C12-C13-O14-C15 10°, 0.023
3: C2-O3-N4-C5 -179°; N4-C5-O6-N7 -6°; C5-O6-N7-C8 170°; N7-C8-C9-N10 180°; C12-C13-O14-C15 -86°, 0.044
4: C2-O3-N4-C5 -179°; N4-C5-O6-N7 -3°; C5-O6-N7-C8 175°; N7-C8-C9-N10 -180°; C12-C13-O14-C15 -87°, 0.045